## Bond dissociation enthalpies (calculated, gas phase, 298.15 K, ±2 kJ/mol)

### O=C=CCOC(F)(F)F

bond	radicals formed	bond dissociation enthalpy (kJ/mol)
C-F	O=C=CCO[C](F)F + fluorine atom, [F]	534
C-O	[O]CC=C=O + F[C](F)F	439
C-H	O=C=[C]COC(F)(F)F + hydrogen atom, [H]	432
C-C	[CH]=C=O + [CH2]OC(F)(F)F	388
C-H	O=C=C[CH]OC(F)(F)F + hydrogen atom, [H]	381
C-O	[CH2]C=C=O + [O]C(F)(F)F	364

### O=C=CCOc1ccccc1

bond	radicals formed	bond dissociation enthalpy (kJ/mol)
C-H	O=C=CCOc1cc[c]cc1 + hydrogen atom, [H]	476
C-H	O=C=CCOc1c[c]ccc1 + hydrogen atom, [H]	471
C-H	O=C=CCOc1[c]cccc1 + hydrogen atom, [H]	469
C-H	O=C=[C]COc1ccccc1 + hydrogen atom, [H]	429
C-O	[O]CC=C=O + phenyl radical, [c]1ccccc1	426
C-C	[CH]=C=O + [CH2]Oc1ccccc1	377
C-H	O=C=C[CH]Oc1ccccc1 + hydrogen atom, [H]	376
C-O	[CH2]C=C=O + phenoxy radical, [O]c1ccccc1	232